Bonds broken and formed, computed (gas phase, 298.15 K, bond dissociation enthalpies in kJ/mol, ±1.9 kJ/mol):

c1ncncn1 + OO → Oc1ncncn1 + O: ΔH -332 kJ/mol
  broken: C-H in c1ncncn1 453, O-O in OO 210
  formed: C-O in Oc1ncncn1 499, H-O in O 496